# Conformers (calculated, isolated molecules, atoms numbered as in the SMILES, hydrogens last, machine-learned potential, ±0.4 kJ/mol)

## CC(C)c1csc(C(F)F)c1

conformer	shape	ΔE (kJ/mol)
1	C1-C2-C4-C5 -118°; S6-C7-C8-F9 -59°	0.0
2	C1-C2-C4-C5 62°; S6-C7-C8-F9 -58°	3.1

## CC(C)c1cscc1NN

conformer	shape	ΔE (kJ/mol)
1	C1-C2-C4-C5 101°; C7-C8-N9-N10 -19°; C8-N9-N10-H21 83°	0.0
2	C1-C2-C4-C5 79°; C7-C8-N9-N10 -108°; C8-N9-N10-H21 27°	9.5
3	C1-C2-C4-C5 15°; C7-C8-N9-N10 -120°; C8-N9-N10-H21 82°	10.7
4	C1-C2-C4-C5 81°; C7-C8-N9-N10 -118°; C8-N9-N10-H21 82°	12.1
5	C1-C2-C4-C5 96°; C7-C8-N9-N10 -108°; C8-N9-N10-H21 -93°	18.4

## CC(C)c1n[nH]c(N)c1C#N

conformer	shape	ΔE (kJ/mol)
1	C1-C2-C4-N5 119°; N6-C7-N8-H20 -173°	0.0
2	C1-C2-C4-N5 61°; N6-C7-N8-H20 -174°	3.3

## CC(C)c1n[nH]nc1[N+](=O)[O-]

conformer	shape	ΔE (kJ/mol)
1	C1-C2-C4-N5 101°; N7-C8-N9-O10 -177°	0.0
2	C1-C2-C4-N5 116°; N7-C8-N9-O10 179°	4.9

## CC(C)c1nc(B(O)OC(F)(F)F)ns1

conformer	shape	ΔE (kJ/mol)
1	C1-C2-C4-N5 76°; N5-C6-B7-O8 2°; C6-B7-O8-H23 0°; C6-B7-O9-C10 -179°; B7-O9-C10-F11 -60°	0.0
2	C1-C2-C4-N5 63°; N5-C6-B7-O8 -178°; C6-B7-O8-H23 0°; C6-B7-O9-C10 1°; B7-O9-C10-F11 -63°; hydrogen bond O8-H···N14 2.25 Å	6.0
3	C1-C2-C4-N5 160°; N5-C6-B7-O8 -1°; C6-B7-O8-H23 0°; C6-B7-O9-C10 -1°; B7-O9-C10-F11 63°; hydrogen bond O8-H···N5 2.23 Å	6.6
4	C1-C2-C4-N5 70°; N5-C6-B7-O8 1°; C6-B7-O8-H23 0°; C6-B7-O9-C10 1°; B7-O9-C10-F11 60°; hydrogen bond O8-H···N5 2.23 Å	6.6
5	C1-C2-C4-N5 -68°; N5-C6-B7-O8 180°; C6-B7-O8-H23 0°; C6-B7-O9-C10 0°; B7-O9-C10-F11 -180°; hydrogen bond O8-H···N14 2.25 Å	6.7

## CC(C)c1nc(C#N)nc(C=O)c1C(=O)N[C@@H]1CCCC[C@H]1C

conformer	shape	ΔE (kJ/mol)
1	C1-C2-C4-N5 54°; N9-C10-C11-O12 -171°; C10-C13-C14-O15 92°; C13-C14-N16-C17 177°; C14-N16-C17-C18 -89°; N16 on C17 equatorial; C23 on C22 equatorial	0.0
2	C1-C2-C4-N5 57°; N9-C10-C11-O12 172°; C10-C13-C14-O15 -90°; C13-C14-N16-C17 -178°; C14-N16-C17-C18 -87°; N16 on C17 equatorial; C23 on C22 equatorial	2.5
3	C1-C2-C4-N5 -74°; N9-C10-C11-O12 -145°; C10-C13-C14-O15 119°; C13-C14-N16-C17 -177°; C14-N16-C17-C18 -76°; N16 on C17 axial; C23 on C22 axial; hydrogen bond N16-H···O12 2.14 Å	13.1
4	C1-C2-C4-N5 -143°; N9-C10-C11-O12 146°; C10-C13-C14-O15 -112°; C13-C14-N16-C17 178°; C14-N16-C17-C18 -137°; N16 on C17 equatorial; C23 on C22 equatorial; hydrogen bond N16-H···O12 2.28 Å	14.1
5	C1-C2-C4-N5 83°; N9-C10-C11-O12 16°; C10-C13-C14-O15 -103°; C13-C14-N16-C17 175°; C14-N16-C17-C18 -84°; N16 on C17 equatorial; C23 on C22 equatorial	16.0